Computed bonds broken and formed (gas phase, 298.15 K, bond dissociation enthalpies in kJ/mol, machine-learned potential, ±3 kJ/mol)

CC(=O)Oc1ccc2cccc(CO)c2c1 + S (hydrogen sulfide) -> CC(=O)Oc1ccc2cccc(S)c2c1 + CO (methanol): ΔH 28.3 kJ/mol
  broken: C-C in CC(=O)Oc1ccc2cccc(CO)c2c1 417.7, S-H in S (hydrogen sulfide) 380.5
  formed: C-S in CC(=O)Oc1ccc2cccc(S)c2c1 368.3, C-H in CO (methanol) 401.6